Conformers, computed (gas phase, atoms numbered as in the SMILES, hydrogens last, ±0.1 kcal/mol)

**CC(=O)CC(=O)OCOC(C)=O**

{"conformer": "1", "shape": "C1-C2-C4-C5 55°; C2-C4-C5-O6 -91°; C4-C5-O7-C8 -167°; C5-O7-C8-O9 129°; O7-C8-O9-C10 -74°", "energy_above_the_lowest_kcal_per_mol": 0.00}
{"conformer": "2", "shape": "C1-C2-C4-C5 67°; C2-C4-C5-O6 1°; C4-C5-O7-C8 179°; C5-O7-C8-O9 -82°; O7-C8-O9-C10 -82°", "energy_above_the_lowest_kcal_per_mol": 0.65}
{"conformer": "3", "shape": "C1-C2-C4-C5 -73°; C2-C4-C5-O6 12°; C4-C5-O7-C8 178°; C5-O7-C8-O9 -81°; O7-C8-O9-C10 -82°", "energy_above_the_lowest_kcal_per_mol": 0.65}
{"conformer": "4", "shape": "C1-C2-C4-C5 -36°; C2-C4-C5-O6 104°; C4-C5-O7-C8 -180°; C5-O7-C8-O9 85°; O7-C8-O9-C10 83°", "energy_above_the_lowest_kcal_per_mol": 1.18}
{"conformer": "5", "shape": "C1-C2-C4-C5 71°; C2-C4-C5-O6 -5°; C4-C5-O7-C8 175°; C5-O7-C8-O9 -168°; O7-C8-O9-C10 79°", "energy_above_the_lowest_kcal_per_mol": 1.25}

**CC(=O)CC(=O)OCOC(F)(F)F**

{"conformer": "1", "shape": "C1-C2-C4-C5 75°; C2-C4-C5-O6 -10°; C4-C5-O7-C8 177°; C5-O7-C8-O9 -81°; O7-C8-O9-C10 -84°", "energy_above_the_lowest_kcal_per_mol": 0.00}
{"conformer": "2", "shape": "C1-C2-C4-C5 65°; C2-C4-C5-O6 3°; C4-C5-O7-C8 -176°; C5-O7-C8-O9 81°; O7-C8-O9-C10 88°", "energy_above_the_lowest_kcal_per_mol": 0.43}
{"conformer": "3", "shape": "C1-C2-C4-C5 176°; C2-C4-C5-O6 98°; C4-C5-O7-C8 172°; C5-O7-C8-O9 -82°; O7-C8-O9-C10 -84°", "energy_above_the_lowest_kcal_per_mol": 0.44}
{"conformer": "4", "shape": "C1-C2-C4-C5 95°; C2-C4-C5-O6 151°; C4-C5-O7-C8 -175°; C5-O7-C8-O9 84°; O7-C8-O9-C10 85°", "energy_above_the_lowest_kcal_per_mol": 0.62}
{"conformer": "5", "shape": "C1-C2-C4-C5 178°; C2-C4-C5-O6 97°; C4-C5-O7-C8 175°; C5-O7-C8-O9 -177°; O7-C8-O9-C10 -91°", "energy_above_the_lowest_kcal_per_mol": 0.97}